**Computed bond lengths and angles of CN[C@H](S[C@H]1CCSC1)/C(=N\c1cc(Cl)cc(Cl)c1)c1ncn[nH]1 (isolated molecules, atoms numbered as in the SMILES, hydrogens last)**

bond: length (Å)
C1-N2: 1.454
N2-C3: 1.434
C3-S4: 1.857
S4-C5: 1.815
C5-C6: 1.523
C6-C7: 1.523
C7-S8: 1.827
S8-C9: 1.822
C3-C10: 1.510
C10=N11: 1.279
N11-C12: 1.406
C12:C13: 1.394
C13:C14: 1.386
C14-Cl15: 1.728
C14:C16: 1.389
C16:C17: 1.389
C17-Cl18: 1.728
C17:C19: 1.388
C10-C20: 1.467
C20:N21: 1.324
N21:C22: 1.358
C22:N23: 1.323
N23:N24: 1.345
C9-C5: 1.523
C19:C12: 1.396
N24:C20: 1.341

angle: value (degrees)
C1-N2-C3: 113.2
N2-C3-S4: 117.1
N2-C3-C10: 110.5
S4-C3-C10: 106.6
C3-S4-C5: 99.9
S4-C5-C6: 115.4
S4-C5-C9: 108.4
C6-C5-C9: 105.9
C5-C6-C7: 105.8
C6-C7-S8: 106.0
C7-S8-C9: 94.1
S8-C9-C5: 105.7
C3-C10-N11: 127.5
C3-C10-C20: 116.7